**Reaction enthalpies from bond strengths (computed, gas phase, 298.15 K, bond dissociation enthalpies in kJ/mol, ±2 kJ/mol)**

CON1CCOC(C(=O)O)C1 + Br -> CBr + O=C(O)C1CN(O)CCO1; broken C-O in CON1CCOC(C(=O)O)C1 236.1, Br-H in Br 364.7; formed C-Br in CBr 293.5, O-H in O=C(O)C1CN(O)CCO1 322.1; ΔH 600.8 - 615.6 = -14.8 kJ/mol